Geometry and vibrations (calculated, isolated molecules, Å, at the energy minimum)

**C=C(C)C(=O)CCN, C6H11NO**

19
C6H11NO
C 2.20 -0.17 0.86
C 1.54 0.33 -0.19
C 2.21 0.95 -1.37
C 0.04 0.29 -0.24
O -0.53 0.74 -1.22
C -0.73 -0.28 0.93
C -2.23 -0.27 0.69
N -2.58 -1.20 -0.37
H 3.29 -0.14 0.89
H 1.70 -0.62 1.70
H 1.88 1.98 -1.50
H 3.29 0.94 -1.24
H 1.95 0.42 -2.28
H -0.48 0.30 1.82
H -0.40 -1.31 1.10
H -2.55 0.76 0.49
H -2.72 -0.59 1.61
H -3.59 -1.32 -0.41
H -2.30 -0.81 -1.26

Vibrational wavenumbers, cm⁻¹: 57, 67, 150, 173, 209, 283, 313, 331, 345, 430, 490, 576, 601, 709, 756, 880, 912, 922, 953, 956, 1011, 1060, 1077, 1092, 1128, 1195, 1233, 1328, 1357, 1407, 1420, 1433, 1448, 1454, 1480, 1498, 1508, 1657, 1684, 1729, 3010, 3041, 3051, 3084, 3093, 3120, 3140, 3156, 3246, 3510, 3594
Zero-point energy: 432.8 kJ/mol
Entropy at 298.15 K (vibrations below 60 cm^-1 counted as 60): 393.4 J/(mol K)
Rotational constants (GHz): 4.153, 1.201, 1.006

**C=C(C)C(=O)CCOC, C7H12O2**

21
C7H12O2
C 1.66 1.74 -1.42
C 1.75 1.01 -0.31
C 2.80 1.24 0.73
C 0.81 -0.12 -0.04
O 0.98 -0.82 0.94
C -0.33 -0.40 -1.01
C -1.42 -1.22 -0.36
O -2.11 -0.38 0.53
C -3.03 -1.10 1.32
H 0.90 1.57 -2.17
H 2.36 2.55 -1.61
H 3.42 0.35 0.85
H 2.35 1.43 1.70
H 3.43 2.08 0.46
H -0.75 0.52 -1.39
H 0.09 -0.94 -1.86
H -2.11 -1.61 -1.12
H -0.98 -2.07 0.18
H -2.52 -1.83 1.94
H -3.54 -0.38 1.95
H -3.76 -1.61 0.69

Vibrational wavenumbers, cm⁻¹: 30, 48, 69, 118, 172, 213, 234, 275, 323, 330, 348, 452, 528, 578, 604, 712, 757, 873, 936, 949, 1004, 1011, 1037, 1071, 1076, 1125, 1174, 1188, 1211, 1262, 1289, 1330, 1403, 1418, 1431, 1449, 1456, 1480, 1480, 1498, 1500, 1509, 1524, 1684, 1735, 2992, 2998, 3046, 3051, 3051, 3054, 3115, 3121, 3140, 3143, 3158, 3248
Zero-point energy: 472.6 kJ/mol
Entropy at 298.15 K (vibrations below 60 cm^-1 counted as 60): 425.9 J/(mol K)
Rotational constants (GHz): 3.367, 0.819, 0.745

**C=C(C)C(=O)CN(C)C, C7H13NO**

22
C7H13NO
C 0.28 0.39 -2.05
C 0.88 1.12 -1.11
C 1.42 2.50 -1.35
C 1.07 0.60 0.27
O 1.63 1.28 1.11
C 0.60 -0.81 0.64
N -0.83 -1.00 0.48
C -1.57 -0.11 1.36
C -1.17 -2.38 0.78
H -0.13 -0.58 -1.84
H 0.17 0.78 -3.06
H 2.49 2.53 -1.15
H 1.25 2.80 -2.38
H 0.96 3.22 -0.68
H 0.93 -0.97 1.68
H 1.12 -1.52 -0.00
H -1.35 0.93 1.11
H -1.32 -0.27 2.42
H -2.64 -0.27 1.23
H -0.64 -3.05 0.09
H -2.24 -2.53 0.64
H -0.91 -2.67 1.81

Vibrational wavenumbers, cm⁻¹: 44, 57, 90, 158, 176, 248, 260, 280, 334, 340, 382, 388, 433, 491, 584, 644, 716, 780, 890, 950, 963, 995, 1031, 1068, 1071, 1073, 1122, 1143, 1195, 1208, 1302, 1307, 1361, 1396, 1418, 1445, 1450, 1471, 1480, 1491, 1492, 1498, 1503, 1508, 1518, 1680, 1724, 2947, 2954, 2966, 3048, 3062, 3076, 3082, 3117, 3123, 3128, 3138, 3152, 3253
Zero-point energy: 503.7 kJ/mol
Entropy at 298.15 K (vibrations below 60 cm^-1 counted as 60): 421.3 J/(mol K)
Rotational constants (GHz): 2.793, 1.034, 0.905